Computed molecules in contact (gas phase, best geometry found, against the relaxed molecules far apart, ±0.1 kcal/mol)

pair: interaction energy (kcal/mol)
O/C=N/O with methanethiol, CS: -6.2
Sn1cccc1 with ammonia, N: -3.6
OC/C=C/F with fluoromethane, CF: -4.0
COCC(=N)N with dimethyl sulfide, CSC: -5.1
N#CCCO with pyrrole, c1cc[nH]c1: -7.0
ethanol, CCO with ethylene oxide, C1CO1: -5.4
CC(=O)/N=C/S with ethane, CC: -2.7
O=CCC=O with fluorobenzene, Fc1ccccc1: -4.9
carbon dioxide, O=C=O with hydrogen peroxide, OO: -3.7
O=C[C@@H](O)Cl with fluorobenzene, Fc1ccccc1: -4.4
hydrogen sulfide, S with carbon disulfide, S=C=S: -1.6
CO/C=C/N with N-methylacetamide, CNC(C)=O: -6.5